A molecule relaxed and distorted, computed positions (Å). Atoms in the order of the SMILES, hydrogens last

# CP(C)c1cccc(-c2cccs2)c1

8.7 kcal/mol higher:
27
positions
C 1.555 3.109 -0.082
P 0.246 2.855 -1.356
C 1.187 1.999 -2.639
C -0.667 1.457 -0.541
C -2.061 1.619 -0.306
C -2.754 0.588 0.295
C -2.111 -0.622 0.643
C -0.767 -0.799 0.411
C -0.122 -2.003 0.814
C -0.406 -2.874 1.814
C 0.415 -4.038 1.914
C 1.424 -3.977 0.980
S 1.287 -2.614 -0.065
C -0.031 0.263 -0.184
H 1.167 3.565 0.818
H 2.080 2.215 0.137
H 2.255 3.877 -0.470
H 0.530 1.632 -3.375
H 1.878 2.699 -3.084
H 1.750 1.125 -2.198
H -2.522 2.569 -0.581
H -3.862 0.721 0.422
H -2.719 -1.399 1.071
H -1.265 -2.696 2.452
H 0.332 -4.783 2.627
H 2.230 -4.706 0.796
H 1.018 0.128 -0.355

Relaxed:
27
positions
C 1.548 3.131 -0.085
P 0.219 2.871 -1.330
C 1.199 1.992 -2.614
C -0.673 1.467 -0.559
C -2.039 1.611 -0.318
C -2.762 0.583 0.282
C -2.132 -0.600 0.635
C -0.760 -0.767 0.408
C -0.098 -2.015 0.797
C -0.444 -2.880 1.805
C 0.423 -3.999 1.902
C 1.417 -3.971 0.965
S 1.296 -2.590 -0.037
C -0.048 0.276 -0.185
H 1.109 3.521 0.832
H 2.093 2.214 0.143
H 2.249 3.872 -0.469
H 0.532 1.624 -3.391
H 1.890 2.702 -3.068
H 1.771 1.156 -2.211
H -2.534 2.530 -0.604
H -3.822 0.700 0.459
H -2.702 -1.409 1.071
H -1.276 -2.702 2.471
H 0.320 -4.785 2.634
H 2.203 -4.688 0.807
H 1.018 0.155 -0.340